## Conformers (calculated, isolated molecules, atoms numbered as in the SMILES, hydrogens last, ±0.1 kcal/mol)

### CC(=O)N[C@@H]1C[C@@H](S(=O)(=O)N[C@H]2NCC[C@H]2C(=O)O)OC[C@@H]1O

conformer: shape | ΔE (kcal/mol)
1: C1-C2-N4-C5 172°; C2-N4-C5-C6 -80°; C6-C7-S8-O9 -157°; C7-S8-N11-C12 -81°; S8-N11-C12-N13 57°; N4 on C5 equatorial; S8 on C7 axial; O23 on C22 axial; hydrogen bond O19-H···O3 1.77 Å | 0.00
2: C1-C2-N4-C5 177°; C2-N4-C5-C6 -82°; C6-C7-S8-O9 -73°; C7-S8-N11-C12 61°; S8-N11-C12-N13 137°; N4 on C5 equatorial; S8 on C7 axial; O23 on C22 axial | 7.05
3: C1-C2-N4-C5 175°; C2-N4-C5-C6 -160°; C6-C7-S8-O9 179°; C7-S8-N11-C12 -68°; S8-N11-C12-N13 87°; N4 on C5 equatorial; S8 on C7 axial; O23 on C22 axial; hydrogen bond N11-H···O18 2.23 Å | 7.20
4: C1-C2-N4-C5 -170°; C2-N4-C5-C6 68°; C6-C7-S8-O9 -178°; C7-S8-N11-C12 99°; S8-N11-C12-N13 78°; hydrogen bond N11-H···O18 2.12 Å; hydrogen bond O23-H···O3 1.76 Å | 7.74
5: C1-C2-N4-C5 -168°; C2-N4-C5-C6 -77°; C6-C7-S8-O9 58°; C7-S8-N11-C12 66°; S8-N11-C12-N13 134°; N4 on C5 axial; S8 on C7 equatorial; O23 on C22 equatorial | 8.55

### CC(=O)N[C@@H]1C[C@H](S(=O)(=O)N[C@@H]2NCC[C@@H]2C(=O)O)OC[C@H]1O

1: C1-C2-N4-C5 -176°; C2-N4-C5-C6 66°; C6-C7-S8-O9 178°; C7-S8-N11-C12 -80°; S8-N11-C12-N13 -125°; N4 on C5 equatorial; S8 on C7 equatorial; O23 on C22 equatorial; hydrogen bond N11-H···O18 2.13 Å; hydrogen bond O19-H···O3 1.79 Å | 0.00
2: C1-C2-N4-C5 173°; C2-N4-C5-C6 -156°; C6-C7-S8-O9 -50°; C7-S8-N11-C12 -110°; S8-N11-C12-N13 -72°; N4 on C5 equatorial; S8 on C7 equatorial; O23 on C22 equatorial; hydrogen bond O23-H···O3 1.86 Å | 4.87
3: C1-C2-N4-C5 178°; C2-N4-C5-C6 -160°; C6-C7-S8-O9 31°; C7-S8-N11-C12 77°; S8-N11-C12-N13 -101°; hydrogen bond N4-H···N13 2.05 Å | 5.49
4: C1-C2-N4-C5 -175°; C2-N4-C5-C6 62°; C6-C7-S8-O9 75°; C7-S8-N11-C12 -64°; S8-N11-C12-N13 -71°; N4 on C5 equatorial; S8 on C7 equatorial; O23 on C22 equatorial; hydrogen bond N11-H···O18 1.99 Å; hydrogen bond N13-H···O9 2.17 Å | 6.52
5: C1-C2-N4-C5 169°; C2-N4-C5-C6 -106°; C6-C7-S8-O9 65°; C7-S8-N11-C12 77°; S8-N11-C12-N13 -101°; N4 on C5 equatorial; S8 on C7 equatorial; O23 on C22 equatorial; hydrogen bond N13-H···O20 2.24 Å | 6.76

### CC(=O)N[C@@H]1C[C@H](S(=O)(=O)N[C@@H]2NCC[C@H]2C(=O)O)OC[C@H]1O

1: C1-C2-N4-C5 168°; C2-N4-C5-C6 -91°; C6-C7-S8-O9 -56°; C7-S8-N11-C12 -72°; S8-N11-C12-N13 -153°; N4 on C5 equatorial; S8 on C7 equatorial; O23 on C22 equatorial | 0.00
2: C1-C2-N4-C5 175°; C2-N4-C5-C6 63°; C6-C7-S8-O9 52°; C7-S8-N11-C12 -71°; S8-N11-C12-N13 -127°; N4 on C5 equatorial; S8 on C7 equatorial; O23 on C22 equatorial; hydrogen bond O19-H···O3 1.85 Å | 0.07
3: C1-C2-N4-C5 172°; C2-N4-C5-C6 -96°; C6-C7-S8-O9 -60°; C7-S8-N11-C12 96°; S8-N11-C12-N13 -167°; N4 on C5 equatorial; S8 on C7 equatorial; O23 on C22 equatorial | 3.28
4: C1-C2-N4-C5 177°; C2-N4-C5-C6 -173°; C6-C7-S8-O9 -62°; C7-S8-N11-C12 180°; S8-N11-C12-N13 56°; hydrogen bond O23-H···O3 1.89 Å | 3.90
5: C1-C2-N4-C5 -173°; C2-N4-C5-C6 -76°; C6-C7-S8-O9 -70°; C7-S8-N11-C12 69°; S8-N11-C12-N13 -101°; hydrogen bond N13-H···O20 2.20 Å | 4.06

### CC(=O)N[C@@H]1C[C@@H](S)C[C@@]1(Cl)OC(F)(F)F

1: C1-C2-N4-C5 -178°; C2-N4-C5-C6 -119°; C6-C7-S8-H25 60°; C9-C10-O12-C13 -42°; C10-O12-C13-F14 -46° | 0.00
2: C1-C2-N4-C5 180°; C2-N4-C5-C6 -114°; C6-C7-S8-H25 60°; C9-C10-O12-C13 -42°; C10-O12-C13-F14 -47° | 0.07
3: C1-C2-N4-C5 -174°; C2-N4-C5-C6 -123°; C6-C7-S8-H25 -178°; C9-C10-O12-C13 -41°; C10-O12-C13-F14 -47° | 0.12
4: C1-C2-N4-C5 -179°; C2-N4-C5-C6 -117°; C6-C7-S8-H25 -180°; C9-C10-O12-C13 -41°; C10-O12-C13-F14 75° | 0.23
5: C1-C2-N4-C5 -178°; C2-N4-C5-C6 -120°; C6-C7-S8-H25 -68°; C9-C10-O12-C13 -70°; C10-O12-C13-F14 -84° | 0.65

### CC(=O)N[C@@H]1C[C@@H](S)C[C@]1(Cl)OC(F)(F)F

1: C1-C2-N4-C5 -172°; C2-N4-C5-C6 -121°; C6-C7-S8-H25 59°; C9-C10-O12-C13 46°; C10-O12-C13-F14 42° | 0.00
2: C1-C2-N4-C5 -175°; C2-N4-C5-C6 -120°; C6-C7-S8-H25 -69°; C9-C10-O12-C13 45°; C10-O12-C13-F14 163° | 0.12
3: C1-C2-N4-C5 -179°; C2-N4-C5-C6 -113°; C6-C7-S8-H25 59°; C9-C10-O12-C13 79°; C10-O12-C13-F14 -36° | 0.82
4: C1-C2-N4-C5 -178°; C2-N4-C5-C6 -119°; C6-C7-S8-H25 -178°; C9-C10-O12-C13 80°; C10-O12-C13-F14 -37° | 0.88
5: C1-C2-N4-C5 -169°; C2-N4-C5-C6 -74°; C6-C7-S8-H25 59°; C9-C10-O12-C13 40°; C10-O12-C13-F14 -81° | 1.65

### CC(=O)N[C@@H]1C[C@H](S)C[C@@]1(Cl)OC(F)(F)F

1: C1-C2-N4-C5 -175°; C2-N4-C5-C6 -122°; C6-C7-S8-H25 -62°; C9-C10-O12-C13 -68°; C10-O12-C13-F14 36° | 0.00
2: C1-C2-N4-C5 -178°; C2-N4-C5-C6 -116°; C6-C7-S8-H25 -62°; C9-C10-O12-C13 -69°; C10-O12-C13-F14 156° | 0.02
3: C1-C2-N4-C5 176°; C2-N4-C5-C6 47°; C6-C7-S8-H25 -59°; C9-C10-O12-C13 -47°; C10-O12-C13-F14 -161° | 0.24
4: C1-C2-N4-C5 -180°; C2-N4-C5-C6 -112°; C6-C7-S8-H25 169°; C9-C10-O12-C13 -70°; C10-O12-C13-F14 -88° | 0.63
5: C1-C2-N4-C5 178°; C2-N4-C5-C6 -105°; C6-C7-S8-H25 66°; C9-C10-O12-C13 -69°; C10-O12-C13-F14 -89° | 0.87